Calculated bond dissociation enthalpy by substituent (gas phase, 298.15 K, ±1.9 kJ/mol)

substituent,molecule,product,bond dissociation enthalpy (kJ/mol)
carbamoyl,CC(=O)CC(C)CC(N)=O,C[CH]CC(C)=O + [CH2]C(N)=O,364
ethyl,CCCC(C)CC(C)=O,[CH2]CC + C[CH]CC(C)=O,365
H,CC(=O)CC(C)C,C[CH]CC(C)=O + [CH3],371
bromo,CC(=O)CC(C)CBr,C[CH]CC(C)=O + [CH2]Br,376
hydroxymethyl,CC(=O)CC(C)CCO,C[CH]CC(C)=O + [CH2]CO,379